## Bond dissociation enthalpies (calculated, isolated molecules, 298.15 K, ±2 kJ/mol)

### COC(=O)c1ccc(C(C)=O)nn1

{"bond": "C-H", "radicals_formed": "COC(=O)c1c[c]c(C(C)=O)nn1 + [H]", "bond_dissociation_enthalpy_kj_per_mol": 477}
{"bond": "C-H", "radicals_formed": "COC(=O)c1[c]cc(C(C)=O)nn1 + [H]", "bond_dissociation_enthalpy_kj_per_mol": 476}
{"bond": "C-O", "radicals_formed": "C[O] + CC(=O)c1ccc([C]=O)nn1", "bond_dissociation_enthalpy_kj_per_mol": 424}
{"bond": "C-C", "radicals_formed": "CO[C]=O + CC(=O)c1cc[c]nn1", "bond_dissociation_enthalpy_kj_per_mol": 422}
{"bond": "C-H", "radicals_formed": "[CH2]OC(=O)c1ccc(C(C)=O)nn1 + [H]", "bond_dissociation_enthalpy_kj_per_mol": 416}
{"bond": "C-H", "radicals_formed": "[CH2]C(=O)c1ccc(C(=O)OC)nn1 + [H]", "bond_dissociation_enthalpy_kj_per_mol": 399}
{"bond": "C-C", "radicals_formed": "COC(=O)c1cc[c]nn1 + C[C]=O", "bond_dissociation_enthalpy_kj_per_mol": 399}
{"bond": "C-C", "radicals_formed": "COC(=O)c1ccc([C]=O)nn1 + [CH3]", "bond_dissociation_enthalpy_kj_per_mol": 377}
{"bond": "C-O", "radicals_formed": "[CH3] + CC(=O)c1ccc(C([O])=O)nn1", "bond_dissociation_enthalpy_kj_per_mol": 373}

### CC(=O)NCNC(=O)CCl

{"bond": "N-H", "radicals_formed": "CC(=O)NC[N]C(=O)CCl + [H]", "bond_dissociation_enthalpy_kj_per_mol": 472}
{"bond": "N-H", "radicals_formed": "CC(=O)[N]CNC(=O)CCl + [H]", "bond_dissociation_enthalpy_kj_per_mol": 462}
{"bond": "C-N", "radicals_formed": "CC(=O)NC[NH] + O=[C]CCl", "bond_dissociation_enthalpy_kj_per_mol": 421}
{"bond": "C-N", "radicals_formed": "C[C]=O + [NH]CNC(=O)CCl", "bond_dissociation_enthalpy_kj_per_mol": 412}
{"bond": "C-H", "radicals_formed": "[CH2]C(=O)NCNC(=O)CCl + [H]", "bond_dissociation_enthalpy_kj_per_mol": 411}
{"bond": "C-N", "radicals_formed": "[CH2]NC(C)=O + [NH]C(=O)CCl", "bond_dissociation_enthalpy_kj_per_mol": 403}
{"bond": "C-N", "radicals_formed": "CC([NH])=O + [CH2]NC(=O)CCl", "bond_dissociation_enthalpy_kj_per_mol": 388}
{"bond": "C-H", "radicals_formed": "CC(=O)NCNC(=O)[CH]Cl + [H]", "bond_dissociation_enthalpy_kj_per_mol": 388}
{"bond": "C-H", "radicals_formed": "CC(=O)N[CH]NC(=O)CCl + [H]", "bond_dissociation_enthalpy_kj_per_mol": 383}
{"bond": "C-C", "radicals_formed": "[CH3] + O=[C]NCNC(=O)CCl", "bond_dissociation_enthalpy_kj_per_mol": 375}
{"bond": "C-C", "radicals_formed": "CC(=O)NCN[C]=O + [CH2]Cl", "bond_dissociation_enthalpy_kj_per_mol": 360}
{"bond": "C-Cl", "radicals_formed": "[CH2]C(=O)NCNC(C)=O + [Cl]", "bond_dissociation_enthalpy_kj_per_mol": 331}

### CN(Cc1ccc(C#N)cc1)C(=O)CCC(=O)O

{"bond": "C-C", "radicals_formed": "CN(Cc1cc[c]cc1)C(=O)CCC(=O)O + [C]#N", "bond_dissociation_enthalpy_kj_per_mol": 557}
{"bond": "C-H", "radicals_formed": "CN(Cc1c[c]c(C#N)cc1)C(=O)CCC(=O)O + [H]", "bond_dissociation_enthalpy_kj_per_mol": 478}
{"bond": "C-H", "radicals_formed": "CN(Cc1[c]cc(C#N)cc1)C(=O)CCC(=O)O + [H]", "bond_dissociation_enthalpy_kj_per_mol": 468}
{"bond": "C-O", "radicals_formed": "CN(Cc1ccc(C#N)cc1)C(=O)CC[C]=O + [OH]", "bond_dissociation_enthalpy_kj_per_mol": 462}
{"bond": "O-H", "radicals_formed": "CN(Cc1ccc(C#N)cc1)C(=O)CCC([O])=O + [H]", "bond_dissociation_enthalpy_kj_per_mol": 459}
{"bond": "C-H", "radicals_formed": "CN(Cc1ccc(C#N)cc1)C(=O)[CH]CC(=O)O + [H]", "bond_dissociation_enthalpy_kj_per_mol": 402}
{"bond": "C-C", "radicals_formed": "[CH2]N(C)C(=O)CCC(=O)O + N#Cc1cc[c]cc1", "bond_dissociation_enthalpy_kj_per_mol": 402}
{"bond": "C-H", "radicals_formed": "CN(Cc1ccc(C#N)cc1)C(=O)C[CH]C(=O)O + [H]", "bond_dissociation_enthalpy_kj_per_mol": 400}
{"bond": "C-C", "radicals_formed": "[CH2]CC(=O)N(C)Cc1ccc(C#N)cc1 + O=[C]O", "bond_dissociation_enthalpy_kj_per_mol": 398}
{"bond": "C-H", "radicals_formed": "[CH2]N(Cc1ccc(C#N)cc1)C(=O)CCC(=O)O + [H]", "bond_dissociation_enthalpy_kj_per_mol": 388}
{"bond": "C-N", "radicals_formed": "C[N]Cc1ccc(C#N)cc1 + O=[C]CCC(=O)O", "bond_dissociation_enthalpy_kj_per_mol": 388}
{"bond": "C-N", "radicals_formed": "[CH3] + N#Cc1ccc(C[N]C(=O)CCC(=O)O)cc1", "bond_dissociation_enthalpy_kj_per_mol": 373}
{"bond": "C-C", "radicals_formed": "CN([C]=O)Cc1ccc(C#N)cc1 + [CH2]CC(=O)O", "bond_dissociation_enthalpy_kj_per_mol": 367}
{"bond": "C-H", "radicals_formed": "CN([CH]c1ccc(C#N)cc1)C(=O)CCC(=O)O + [H]", "bond_dissociation_enthalpy_kj_per_mol": 357}
{"bond": "C-C", "radicals_formed": "[CH2]C(=O)N(C)Cc1ccc(C#N)cc1 + [CH2]C(=O)O", "bond_dissociation_enthalpy_kj_per_mol": 354}
{"bond": "C-N", "radicals_formed": "C[N]C(=O)CCC(=O)O + [CH2]c1ccc(C#N)cc1", "bond_dissociation_enthalpy_kj_per_mol": 321}

### CC(C)(C)c1ccncc1Cc1ccccc1

{"bond": "C-H", "radicals_formed": "CC(C)(C)c1ccncc1Cc1cc[c]cc1 + [H]", "bond_dissociation_enthalpy_kj_per_mol": 473}
{"bond": "C-H", "radicals_formed": "CC(C)(C)c1ccncc1Cc1c[c]ccc1 + [H]", "bond_dissociation_enthalpy_kj_per_mol": 470}
{"bond": "C-H", "radicals_formed": "CC(C)(C)c1ccncc1Cc1[c]cccc1 + [H]", "bond_dissociation_enthalpy_kj_per_mol": 470}
{"bond": "C-H", "radicals_formed": "CC(C)(C)c1[c]cncc1Cc1ccccc1 + [H]", "bond_dissociation_enthalpy_kj_per_mol": 463}
{"bond": "C-H", "radicals_formed": "CC(C)(C)c1c[c]ncc1Cc1ccccc1 + [H]", "bond_dissociation_enthalpy_kj_per_mol": 450}
{"bond": "C-H", "radicals_formed": "CC(C)(C)c1ccn[c]c1Cc1ccccc1 + [H]", "bond_dissociation_enthalpy_kj_per_mol": 448}
{"bond": "C-H", "radicals_formed": "[CH2]C(C)(C)c1ccncc1Cc1ccccc1 + [H]", "bond_dissociation_enthalpy_kj_per_mol": 418}
{"bond": "C-C", "radicals_formed": "C[C](C)C + [c]1ccncc1Cc1ccccc1", "bond_dissociation_enthalpy_kj_per_mol": 394}
{"bond": "C-C", "radicals_formed": "[CH2]c1cnccc1C(C)(C)C + [c]1ccccc1", "bond_dissociation_enthalpy_kj_per_mol": 377}
{"bond": "C-C", "radicals_formed": "CC(C)(C)c1[c]cncc1 + [CH2]c1ccccc1", "bond_dissociation_enthalpy_kj_per_mol": 357}
{"bond": "C-H", "radicals_formed": "CC(C)(C)c1ccncc1[CH]c1ccccc1 + [H]", "bond_dissociation_enthalpy_kj_per_mol": 348}
{"bond": "C-C", "radicals_formed": "[CH3] + C[C](C)c1ccncc1Cc1ccccc1", "bond_dissociation_enthalpy_kj_per_mol": 315}

### COC(=O)c1ccc2ncccc2c1

{"bond": "C-H", "radicals_formed": "COC(=O)c1c[c]c2ncccc2c1 + [H]", "bond_dissociation_enthalpy_kj_per_mol": 482}
{"bond": "C-H", "radicals_formed": "COC(=O)c1[c]cc2ncccc2c1 + [H]", "bond_dissociation_enthalpy_kj_per_mol": 476}
{"bond": "C-H", "radicals_formed": "COC(=O)c1[c]c2cccnc2cc1 + [H]", "bond_dissociation_enthalpy_kj_per_mol": 476}
{"bond": "C-H", "radicals_formed": "COC(=O)c1ccc2nc[c]cc2c1 + [H]", "bond_dissociation_enthalpy_kj_per_mol": 475}
{"bond": "C-H", "radicals_formed": "COC(=O)c1ccc2ncc[c]c2c1 + [H]", "bond_dissociation_enthalpy_kj_per_mol": 471}
{"bond": "C-C", "radicals_formed": "CO[C]=O + [c]1ccc2ncccc2c1", "bond_dissociation_enthalpy_kj_per_mol": 452}
{"bond": "C-H", "radicals_formed": "COC(=O)c1ccc2n[c]ccc2c1 + [H]", "bond_dissociation_enthalpy_kj_per_mol": 444}
{"bond": "C-O", "radicals_formed": "C[O] + O=[C]c1ccc2ncccc2c1", "bond_dissociation_enthalpy_kj_per_mol": 420}
{"bond": "C-H", "radicals_formed": "[CH2]OC(=O)c1ccc2ncccc2c1 + [H]", "bond_dissociation_enthalpy_kj_per_mol": 415}
{"bond": "C-O", "radicals_formed": "[CH3] + [O]C(=O)c1ccc2ncccc2c1", "bond_dissociation_enthalpy_kj_per_mol": 367}

### O=C(O)c1ccc(S)[nH]1

{"bond": "C-H", "radicals_formed": "O=C(O)c1c[c]c(S)[nH]1 + [H]", "bond_dissociation_enthalpy_kj_per_mol": 503}
{"bond": "C-H", "radicals_formed": "O=C(O)c1[c]cc(S)[nH]1 + [H]", "bond_dissociation_enthalpy_kj_per_mol": 503}
{"bond": "C-C", "radicals_formed": "O=[C]O + Sc1cc[c][nH]1", "bond_dissociation_enthalpy_kj_per_mol": 487}
{"bond": "O-H", "radicals_formed": "[O]C(=O)c1ccc(S)[nH]1 + [H]", "bond_dissociation_enthalpy_kj_per_mol": 466}
{"bond": "C-O", "radicals_formed": "O=[C]c1ccc(S)[nH]1 + [OH]", "bond_dissociation_enthalpy_kj_per_mol": 460}
{"bond": "C-S", "radicals_formed": "O=C(O)c1cc[c][nH]1 + [SH]", "bond_dissociation_enthalpy_kj_per_mol": 397}
{"bond": "N-H", "radicals_formed": "O=C(O)C1=CC=C(S)[N]1 + [H]", "bond_dissociation_enthalpy_kj_per_mol": 384}
{"bond": "S-H", "radicals_formed": "O=C(O)c1ccc([S])[nH]1 + [H]", "bond_dissociation_enthalpy_kj_per_mol": 307}